Conformers of CO[C@@H](CN)C[C@@]1([C@H](Cl)NC(C)=O)CO1, computed (isolated molecules, atoms numbered as in the SMILES, hydrogens last, from a machine-learned potential, ±0.4 kJ/mol):

conformer,shape,ΔE (kJ/mol)
1,C1-O2-C3-C4 71°; O2-C3-C4-N5 55°; C3-C4-N5-H22 -48°; O2-C3-C6-C7 62°; C3-C6-C7-C8 -76°,0.0
2,C1-O2-C3-C4 84°; O2-C3-C4-N5 -170°; C3-C4-N5-H22 56°; O2-C3-C6-C7 69°; C3-C6-C7-C8 -73°,4.9
3,C1-O2-C3-C4 71°; O2-C3-C4-N5 47°; C3-C4-N5-H22 -45°; O2-C3-C6-C7 -65°; C3-C6-C7-C8 -82°,6.4
4,C1-O2-C3-C4 90°; O2-C3-C4-N5 -70°; C3-C4-N5-H22 -74°; O2-C3-C6-C7 58°; C3-C6-C7-C8 -81°,7.2
5,C1-O2-C3-C4 86°; O2-C3-C4-N5 -168°; C3-C4-N5-H22 -91°; O2-C3-C6-C7 178°; C3-C6-C7-C8 -52°,10.4